## Conformers of CC(=O)OC[SiH2]S, computed (gas phase, atoms numbered as in the SMILES, hydrogens last, from a machine-learned potential, ±0.4 kJ/mol)

conformer,shape,energy above the lowest (kJ/mol)
1,C1-C2-O4-C5 -179°; C2-O4-C5-Si6 57°; O4-C5-Si6-S7 -114°; C5-Si6-S7-H15 62°,0.0
2,C1-C2-O4-C5 180°; C2-O4-C5-Si6 180°; O4-C5-Si6-S7 60°; C5-Si6-S7-H15 -59°,7.7
3,C1-C2-O4-C5 179°; C2-O4-C5-Si6 178°; O4-C5-Si6-S7 -180°; C5-Si6-S7-H15 66°,9.2
4,C1-C2-O4-C5 -179°; C2-O4-C5-Si6 -80°; O4-C5-Si6-S7 -173°; C5-Si6-S7-H15 67°,10.5